Tautomeric equilibria (computed, isolated molecules, 298.15 K, from a machine-learned potential, ±2 kJ/mol):

tautomer A,tautomer B,ΔH (A to B) (kJ/mol),ΔG (A to B) (kJ/mol)
COC(O)=C1CCN(C(N)=O)CC1,COC(=O)C1CCN(C(N)=O)CC1,-112,-110
COC(=O)C1CCN(C(=N)O)CC1,COC(=O)C1CCN(C(N)=O)CC1,-62,-61
COC(O)=C1CCN(C(=N)O)CC1,COC(=O)C1CCN(C(N)=O)CC1,-177,-174